Computed geometry (isolated molecules, Å, at the energy minimum):

48
C18H26N2OS
H 1.0312 -1.6462 0.0186
H 0.6619 3.3098 0.0018
C -1.2757 1.5256 0.8758
H -0.8634 2.0728 1.7297
H 1.2079 1.7117 2.1005
H -1.8095 3.3453 -0.1556
C -1.9581 -1.3577 2.0550
H 4.0148 0.6748 -2.4285
H -1.9924 -1.5328 -3.8982
H 0.1674 -1.4543 1.8705
H -3.0877 -3.1000 1.5042
S 2.5080 -0.9727 -1.6372
H 0.1809 3.3220 -1.6848
H 2.7580 2.6316 -1.0557
H -1.7847 1.9133 -1.1731
C -1.2658 2.4204 -0.3543
H -2.0874 -1.6275 3.1045
H -1.3421 -3.3477 1.4729
H -0.9108 -0.2662 -0.2040
N -3.1546 -1.4620 -2.1899
H 3.9410 0.6295 -0.6736
C -2.1092 -2.4077 -0.2507
H -4.0741 -1.5205 -0.3478
H -0.0958 -2.7162 -2.7774
H -2.7666 -0.6620 1.8190
H 2.5460 1.8757 0.9745
H 0.4208 0.8547 -1.7727
H 1.9632 -0.4333 2.8412
C 1.8214 1.1708 1.3819
C 2.5438 -0.0027 2.0223
C 0.9551 1.4358 -1.0135
C -3.1780 -1.7800 -0.8994
C 0.1643 2.7182 -0.7744
H 2.1731 2.1165 -2.6207
H -2.3031 1.2724 1.1431
C -2.0406 -1.7933 -2.8499
C 2.3311 1.7810 -1.5943
C -0.5965 -0.6739 1.8874
C -0.4721 0.2418 0.6604
C -0.9879 -2.4481 -2.2271
H -0.3990 -0.0708 2.7787
C 3.3356 0.6272 -1.5802
C 0.9926 0.5443 0.2450
N -1.0137 -2.7595 -0.9280
O 2.7237 -0.9654 0.9905
H 3.5313 0.2564 2.4002
C 1.7312 -0.8099 -0.0169
C -2.1355 -2.6410 1.2303
SMILES: c1cnc(CCC[C@H]2CCC[C@H]3CCS[C@H]4OCC[C@@]234)cn1

46
C16H24BrN3O2
H 1.1841 -2.1538 3.4192
N 0.2585 -3.3611 -0.1507
C 0.0342 2.0218 -0.1427
H -0.9144 -1.1786 3.9620
Br 1.7854 2.0707 2.1576
H 0.4906 4.0234 0.7366
H -0.8034 -0.4956 -1.3306
H -1.3842 2.4318 -3.8724
H 2.8158 3.4028 -0.0683
H -0.8180 1.5044 1.7637
H -3.0258 2.1448 -3.2257
C -0.8379 -0.4626 3.1435
C -0.2821 1.7143 -1.6061
O -1.5666 2.0242 -1.8424
H -1.8519 -0.2088 2.8336
H -2.5772 -2.0304 -0.9912
C 0.5376 3.5139 -0.2199
C -0.0132 -0.2599 0.6683
C -2.1126 -1.6257 -0.0930
H 0.0919 4.1286 -0.9982
C 1.9558 2.9036 -0.5003
H 1.9506 -0.6733 2.8514
H 2.2371 -0.3597 0.6938
N 0.1016 -2.2329 -0.8818
H -0.5233 -2.0287 1.7727
C 1.0613 -4.0836 -0.9147
C 1.3391 -1.5205 2.5451
C -0.7189 -1.1107 -0.4363
H 1.8879 -2.1115 1.8132
H -2.7422 -0.8250 0.2871
O 0.4536 1.2994 -2.4690
C -0.8114 1.1204 0.7510
C -0.0266 -1.0912 2.0118
N 1.4258 -3.5018 -2.0851
C 1.4465 1.6326 0.2284
H -1.8974 0.7838 -3.4766
H -1.8403 1.0171 0.4183
H -2.0720 -2.4212 0.6448
H 0.8233 -1.5566 -2.7644
C 1.4433 0.1240 0.1394
H -0.3619 0.4364 3.5355
H 1.5496 -0.1500 -0.9087
C -1.9890 1.8313 -3.1984
C 0.8004 -2.3406 -2.0254
H 1.3874 -5.0640 -0.6152
H 2.1089 2.7184 -1.5598
SMILES: COC(=O)[C@]12CC[C@]1(Br)C[C@](C(C)C)([C@H](C)n1cncn1)C2

46
C16H24BrN3O2
H 4.4876 -1.1615 -0.8842
C -2.9574 1.3248 -0.2171
Br -1.4117 -1.0343 3.2947
H -2.3712 -1.2571 0.6087
H 1.4150 0.7692 0.7555
C -1.6978 1.2391 0.6453
H -1.2801 2.2903 -2.9452
O 2.7743 -1.2686 0.1665
C -0.3487 2.4786 -2.4430
C 1.4243 3.3109 -1.7321
N 1.4094 2.1121 -1.1756
H 0.3868 -3.8002 1.4448
C -1.1015 -0.3052 -2.3299
C 0.8564 -1.2442 1.4878
C -0.1667 0.2356 -1.2497
H 2.2349 3.9979 -1.5643
C 3.5673 -1.7309 -0.9329
C 0.5903 0.2311 1.2109
N 0.3613 3.5896 -2.5264
H -3.3939 0.3495 -0.4288
H -1.2481 -1.3725 -2.2014
C -1.1354 2.6514 0.8396
N 0.2497 1.5861 -1.6358
C -0.5302 -1.8184 1.6688
H -2.0764 0.1715 -2.3283
H -0.4221 -3.6189 3.0284
C 1.5664 -1.8369 0.2682
H -1.8675 3.2437 1.3902
C -1.2947 -1.3030 0.4679
H 0.7509 -0.3459 -1.3194
O 1.1778 -2.6897 -0.4943
H 3.0525 -1.5456 -1.8725
H 3.7626 -2.7958 -0.8365
H -1.0772 -1.9684 -0.3629
H -0.6421 -0.1561 -3.3063
H -3.7084 1.9138 0.3097
H -2.0246 0.9083 1.6315
C 1.3306 -2.1995 2.6462
H -0.2098 2.6594 1.4104
H 2.3293 -2.6169 2.5442
C 0.1176 -3.1085 2.2383
C -0.6658 0.1485 0.2317
H 1.2019 -1.7632 3.6311
H -0.9521 3.1654 -0.1019
H 0.3044 0.7333 2.1313
H -2.7680 1.8309 -1.1634
SMILES: COC(=O)[C@]12CC[C@]1(Br)C[C@](C(C)C)([C@@H](C)n1cncn1)C2

46
C16H24BrN3O2
C -0.3683 1.5117 2.8246
H 1.7828 2.4108 1.0825
C -0.0269 0.2469 2.0454
N 1.3001 -0.2202 2.4568
H -1.4408 1.6837 2.7891
H 2.2155 -0.8373 -0.7464
N 3.0142 -1.5083 2.9250
H -1.3017 1.6750 -0.8018
C -2.4366 -0.0694 -0.3676
C 0.9917 0.9341 -0.2991
C 2.3227 0.1811 -0.3793
H -3.4273 0.1499 -2.3123
H 1.1553 -0.0069 -3.8635
C -3.5270 -0.4399 -1.4065
C 1.2663 2.3784 0.1248
H -3.1660 -2.5503 -0.8196
C 1.7592 -1.4808 2.5133
H 0.3533 2.9694 0.1962
C -0.9092 -0.5198 -2.3213
H 1.1541 -2.3338 2.2589
C -1.5159 1.0492 0.0640
H 0.5098 -1.6730 -0.4049
H -0.0883 1.3671 3.8660
N 2.2763 0.6288 2.8503
O 0.0466 -1.3588 -2.7460
H 1.9095 2.8543 -0.6157
H -4.5529 -0.4420 -1.0553
H -1.9174 1.6799 0.8478
H -0.7067 -0.5236 2.4047
H 0.6249 0.9900 -1.3268
C 0.6727 -0.9747 -3.9766
O -1.2347 0.4643 -2.9381
C -0.3957 -1.2365 -0.0015
H -0.0633 -0.9161 -4.7740
Br -3.1900 -0.8267 1.3387
H 1.4048 -1.7469 -4.1813
H -2.7315 -2.2654 -2.5257
C -0.1847 0.2681 0.4886
H 0.1493 2.3908 2.4589
C -1.5110 -1.0696 -1.0246
H 4.2274 0.1759 3.4673
H -0.7401 -1.8581 0.8220
C 3.2791 -0.1921 3.1171
H 2.9643 0.7084 -1.0876
C -2.7968 -1.8225 -1.5350
H 2.8527 0.1551 0.5686
SMILES: COC(=O)[C@]12CC[C@]1(Br)C[C@@](C(C)C)([C@H](C)n1cncn1)C2

46
C16H24BrN3O2
H -1.2383 1.2752 2.8018
H -0.0167 -2.1006 -2.0578
N 2.8553 0.1223 1.5369
H -1.0941 -0.8372 -3.7778
H -5.1140 1.3117 1.3292
C 2.9254 0.0803 2.8565
H 3.4747 0.8191 3.4129
H -0.4872 -1.4018 1.0179
C -1.1704 0.5996 0.6592
C 0.5692 -0.5436 -0.7157
C 1.5300 -1.0152 -3.0631
C -2.6622 0.7837 0.5412
H 0.2790 0.5015 2.3105
Br -1.2738 2.8584 -1.3624
H -4.6355 2.4136 0.0243
C 1.7697 -1.5898 2.3888
C -0.8401 -0.3165 -2.8543
H 1.0398 1.3597 -1.7081
H 2.4846 -3.3155 0.2856
H 0.9542 2.7373 1.4217
H 1.2523 -1.3176 -4.0724
H 2.6782 -1.0082 -0.6943
C -0.0724 2.4139 1.2644
H 1.7343 1.2045 -0.1112
H 1.1845 -2.4912 2.4218
H -0.7579 3.2389 1.4319
H -4.6681 2.9990 1.7124
N 2.0939 -0.9608 1.2445
C -0.5421 1.1318 1.9818
H 2.3336 -1.6731 -2.7350
C 1.7914 -1.3190 -0.1436
N 2.2722 -0.9581 3.4346
H -0.5462 0.6977 -3.1213
H -1.4837 -1.2400 -0.4128
C -0.6947 -0.7590 0.1612
H -1.7428 -0.2528 -2.2484
O -3.0987 1.8145 1.2768
H 1.6639 -3.1591 -1.2633
H 0.7214 -3.1802 0.2184
C -4.4752 2.1503 1.0668
O -3.3822 0.1221 -0.1644
C 0.2986 -1.0585 -2.1582
H 1.9324 -0.0032 -3.1281
C -0.3452 1.7147 -0.0755
C 1.6538 -2.8345 -0.2277
C 0.8487 0.9856 -0.7056
SMILES: COC(=O)[C@]12CC[C@@]1(Br)C[C@@](C(C)C)([C@H](C)n1cncn1)C2

35
C11H18N2O2SSi
C 1.3206 1.4712 -2.3447
H -3.0554 -3.1570 1.9607
C 0.9691 0.7426 -1.0880
Si 0.1899 1.7380 0.3264
H 0.1394 0.0985 2.1679
C 0.2040 -2.6413 1.1748
C 0.0477 -2.2643 -0.1561
O 3.1231 -0.6591 -1.6470
H -1.9607 2.1677 -0.8633
H -1.3415 -0.0056 1.2134
H 1.9737 3.4581 0.2953
H 1.1216 3.4477 1.8409
H 2.2254 1.1835 -2.8578
H 1.1966 -2.6831 1.5972
S 2.0671 -0.6064 -0.6893
H -1.1179 1.3294 2.3470
C 1.5246 2.8123 1.0507
H -3.3193 -2.5112 -0.4151
C -1.1361 2.7792 -0.4916
N 1.1980 -1.9819 -0.9466
H 2.3112 2.1915 1.4796
H 1.0292 -2.0631 -1.9419
C -0.6056 0.6829 1.6311
C -1.2210 -2.2123 -0.7283
C -2.1881 -2.9046 1.3679
C -2.3364 -2.5428 0.0335
N 0.2661 0.4639 -2.3637
C -0.9174 -2.9491 1.9338
H -0.6464 0.9074 -2.3367
H -0.7644 3.3931 -1.3128
H -1.5574 3.4585 0.2519
H -1.3253 -1.9131 -1.7632
H 1.0411 2.5148 -2.4045
H -0.7965 -3.2371 2.9684
O 2.3412 -0.5081 0.7100
SMILES: C[Si](C)(C)[C@]1(S(=O)(=O)Nc2ccccc2)CN1